# Calculated electron affinities of radicals (isolated molecules, 298.15 K, ±2 kJ/mol)

radical	anion	electron affinity (kJ/mol)
Cc1cnccc1C[NH]	Cc1cnccc1C[NH-]	118
Cc1cnccc1[O]	Cc1cnccc1[O-]	279
Cc1cnccc1[S]	Cc1cnccc1[S-]	277
[CH2]S(=O)(=O)c1ccncc1C	[CH2-]S(=O)(=O)c1ccncc1C	261